Conformers (calculated, isolated molecules, atoms numbered as in the SMILES, hydrogens last, machine-learned potential, ±0.1 kcal/mol):

CC(=O)C[C@H]1CC[C@H](S(C)(=O)=O)C1=O

conformer,shape,ΔE (kcal/mol)
1,C1-C2-C4-C5 178°; C2-C4-C5-C6 -66°; C7-C8-S9-C10 177°,0.00
2,C1-C2-C4-C5 174°; C2-C4-C5-C6 -63°; C7-C8-S9-C10 177°,0.16
3,C1-C2-C4-C5 -176°; C2-C4-C5-C6 71°; C7-C8-S9-C10 176°,1.34
4,C1-C2-C4-C5 144°; C2-C4-C5-C6 170°; C7-C8-S9-C10 178°,2.15
5,C1-C2-C4-C5 -177°; C2-C4-C5-C6 74°; C7-C8-S9-C10 176°,2.83

OB(O)C1=C[C@H]1CCl

conformer,shape,ΔE (kcal/mol)
1,H9-O1-B2-O3 -179°; O1-B2-O3-H10 0°; O1-B2-C4-C5 -153°; C5-C6-C7-Cl8 135°,0.00
2,H9-O1-B2-O3 -180°; O1-B2-O3-H10 -179°; O1-B2-C4-C5 -151°; C5-C6-C7-Cl8 135°,1.62
3,H9-O1-B2-O3 0°; O1-B2-O3-H10 -179°; O1-B2-C4-C5 -165°; C5-C6-C7-Cl8 -85°,2.71

CCc1cc2c(c3c(C)cccc13)[C@H]([N+](=O)[O-])[C@H](C(F)F)CN2

conformer,shape,ΔE (kcal/mol)
1,C1-C2-C3-C4 -100°; C6-C14-N15-O16 144°; C14-C18-C19-F20 60°,0.00
2,C1-C2-C3-C4 -99°; C6-C14-N15-O16 -41°; C14-C18-C19-F20 161°,1.26
3,C1-C2-C3-C4 102°; C6-C14-N15-O16 -41°; C14-C18-C19-F20 161°,1.33
4,C1-C2-C3-C4 1°; C6-C14-N15-O16 -42°; C14-C18-C19-F20 161°,1.58